**Isomers of C10H11F3N2O (computed, isolated molecules, 298.15 K, machine-learned potential, ±0.011 eV)**

isomer: ΔH relative to the lowest isomer listed (eV)
- FC(F)(F)Nc1onc2c1C[C@@H]1CCC[C@@H]21: 0.436
- FC(F)(F)Nc1onc2c1C[C@@H]1CCC[C@H]21: 0.000